# Conformers (computed, gas phase, atoms numbered as in the SMILES, hydrogens last, ±0.1 kcal/mol)

## CS[C@H]1[C@H](CN)S[C@](C=O)(NO)[C@@](C)(F)[C@@H]1Cl

conformer: shape, relative energy (kcal/mol)
1: C1-S2-C3-C4 -55°; C3-C4-C5-N6 -50°; C4-C5-N6-H25 -51°; S7-C8-C9-O10 -91°; S7-C8-N11-O12 170°, 0.00
2: C1-S2-C3-C4 143°; C3-C4-C5-N6 -75°; C4-C5-N6-H25 172°; S7-C8-C9-O10 -148°; S7-C8-N11-O12 -90°; hydrogen bond O12-H···N6 1.79 Å, 0.74
3: C1-S2-C3-C4 -74°; C3-C4-C5-N6 170°; C4-C5-N6-H25 67°; S7-C8-C9-O10 45°; S7-C8-N11-O12 62°; S2 on C3 equatorial; C5 on C4 equatorial; C9 on C8 axial; N11 on C8 equatorial; C14 on C13 axial; F15 on C13 equatorial; Cl17 on C16 equatorial, 1.10
4: C1-S2-C3-C4 102°; C3-C4-C5-N6 177°; C4-C5-N6-H25 -170°; S7-C8-C9-O10 -98°; S7-C8-N11-O12 -43°, 1.16
5: C1-S2-C3-C4 -54°; C3-C4-C5-N6 -171°; C4-C5-N6-H25 168°; S7-C8-C9-O10 -91°; S7-C8-N11-O12 169°, 1.60

## CS[C@H]1[C@H](CN)S[C@@](C=O)(NO)[C@@](C)(F)[C@@H]1Cl

1: C1-S2-C3-C4 -81°; C3-C4-C5-N6 -57°; C4-C5-N6-H25 161°; S7-C8-C9-O10 115°; S7-C8-N11-O12 -179°; S2 on C3 equatorial; C5 on C4 equatorial; C9 on C8 equatorial; N11 on C8 axial; C14 on C13 axial; F15 on C13 equatorial; Cl17 on C16 equatorial; hydrogen bond O12-H···O10 2.15 Å, 0.00
2: C1-S2-C3-C4 128°; C3-C4-C5-N6 171°; C4-C5-N6-H25 57°; S7-C8-C9-O10 19°; S7-C8-N11-O12 -154°; S2 on C3 equatorial; C5 on C4 equatorial; C9 on C8 equatorial; N11 on C8 axial; C14 on C13 axial; F15 on C13 equatorial; Cl17 on C16 equatorial, 0.43
3: C1-S2-C3-C4 131°; C3-C4-C5-N6 170°; C4-C5-N6-H25 71°; S7-C8-C9-O10 19°; S7-C8-N11-O12 -153°; S2 on C3 equatorial; C5 on C4 equatorial; C9 on C8 equatorial; N11 on C8 axial; C14 on C13 axial; F15 on C13 equatorial; Cl17 on C16 equatorial, 0.67
4: C1-S2-C3-C4 -79°; C3-C4-C5-N6 -52°; C4-C5-N6-H25 71°; S7-C8-C9-O10 116°; S7-C8-N11-O12 -177°; S2 on C3 equatorial; C5 on C4 equatorial; C9 on C8 equatorial; N11 on C8 axial; C14 on C13 axial; F15 on C13 equatorial; Cl17 on C16 equatorial; hydrogen bond O12-H···O10 2.12 Å, 1.01
5: C1-S2-C3-C4 132°; C3-C4-C5-N6 -57°; C4-C5-N6-H25 68°; S7-C8-C9-O10 -19°; S7-C8-N11-O12 -62°; S2 on C3 equatorial; C5 on C4 equatorial; C9 on C8 equatorial; N11 on C8 axial; C14 on C13 axial; F15 on C13 equatorial; Cl17 on C16 equatorial, 2.27

## CS[C@H]1[C@H](Cl)[C@](C)(F)[C@](C=O)(NO)S[C@H]1CN

1: C1-S2-C3-C4 -175°; C6-C9-C10-O11 26°; C6-C9-N12-O13 -175°; C9-N12-O13-H28 65°; S14-C15-C16-N17 -59°; S2 on C3 equatorial; Cl5 on C4 equatorial; C7 on C6 equatorial; F8 on C6 axial; C10 on C9 axial; N12 on C9 equatorial; C16 on C15 axial, 0.00
2: C1-S2-C3-C4 112°; C6-C9-C10-O11 103°; C6-C9-N12-O13 -180°; C9-N12-O13-H28 -130°; S14-C15-C16-N17 179°; S2 on C3 axial; Cl5 on C4 axial; C7 on C6 axial; F8 on C6 equatorial; C10 on C9 equatorial; N12 on C9 axial; C16 on C15 equatorial, 0.22
3: C1-S2-C3-C4 102°; C6-C9-C10-O11 -144°; C6-C9-N12-O13 61°; C9-N12-O13-H28 -113°; S14-C15-C16-N17 176°, 1.17
4: C1-S2-C3-C4 -40°; C6-C9-C10-O11 13°; C6-C9-N12-O13 99°; C9-N12-O13-H28 -123°; S14-C15-C16-N17 -53°; S2 on C3 equatorial; Cl5 on C4 equatorial; C7 on C6 equatorial; F8 on C6 axial; C10 on C9 axial; N12 on C9 equatorial; C16 on C15 axial, 1.31
5: C1-S2-C3-C4 127°; C6-C9-C10-O11 -144°; C6-C9-N12-O13 61°; C9-N12-O13-H28 -113°; S14-C15-C16-N17 -68°, 1.88

## CC(=O)C/C=C/C=C/C=C/C(N)=O

1: C1-C2-C4-C5 -167°; C2-C4-C5-C6 128°; C5-C6-C7-C8 180°; C7-C8-C9-C10 180°; C9-C10-C11-N12 179°, 0.00
2: C1-C2-C4-C5 -60°; C2-C4-C5-C6 -105°; C5-C6-C7-C8 -179°; C7-C8-C9-C10 -179°; C9-C10-C11-N12 -179°, 0.46
3: C1-C2-C4-C5 -81°; C2-C4-C5-C6 -18°; C5-C6-C7-C8 180°; C7-C8-C9-C10 180°; C9-C10-C11-N12 -180°, 0.80
4: C1-C2-C4-C5 -87°; C2-C4-C5-C6 115°; C5-C6-C7-C8 -179°; C7-C8-C9-C10 179°; C9-C10-C11-N12 -19°, 1.38
5: C1-C2-C4-C5 69°; C2-C4-C5-C6 106°; C5-C6-C7-C8 180°; C7-C8-C9-C10 179°; C9-C10-C11-N12 -19°, 2.17